Computed bond lengths and angles of O=[N+]([O-])/N=C\C=C\c1ccc([N+](=O)[O-])cc1 (gas phase, atoms numbered as in the SMILES, hydrogens last)

{"bond": "O1=N2", "length_angstrom": 1.212}
{"bond": "N2-O3", "length_angstrom": 1.212}
{"bond": "N2-N4", "length_angstrom": 1.434}
{"bond": "N4=C5", "length_angstrom": 1.283}
{"bond": "C5-C6", "length_angstrom": 1.448}
{"bond": "C6=C7", "length_angstrom": 1.345}
{"bond": "C7-C8", "length_angstrom": 1.461}
{"bond": "C8:C9", "length_angstrom": 1.399}
{"bond": "C9:C10", "length_angstrom": 1.387}
{"bond": "C10:C11", "length_angstrom": 1.384}
{"bond": "C11-N12", "length_angstrom": 1.469}
{"bond": "N12=O13", "length_angstrom": 1.221}
{"bond": "N12-O14", "length_angstrom": 1.222}
{"bond": "C11:C15", "length_angstrom": 1.388}
{"bond": "C15:C16", "length_angstrom": 1.384}
{"bond": "C16:C8", "length_angstrom": 1.401}

{"angle": "O1-N2-O3", "value_degrees": 127.6}
{"angle": "O1-N2-N4", "value_degrees": 116.1}
{"angle": "O3-N2-N4", "value_degrees": 116.2}
{"angle": "N2-N4-C5", "value_degrees": 112.6}
{"angle": "N4-C5-C6", "value_degrees": 127.9}
{"angle": "C5-C6-C7", "value_degrees": 120.0}
{"angle": "C6-C7-C8", "value_degrees": 126.5}
{"angle": "C7-C8-C9", "value_degrees": 118.4}
{"angle": "C7-C8-C16", "value_degrees": 122.7}
{"angle": "C9-C8-C16", "value_degrees": 118.9}
{"angle": "C8-C9-C10", "value_degrees": 121.1}
{"angle": "C9-C10-C11", "value_degrees": 118.2}
{"angle": "C10-C11-N12", "value_degrees": 118.8}
{"angle": "C10-C11-C15", "value_degrees": 122.4}